Electron affinities of radicals, calculated (gas phase, 298.15 K, from a machine-learned potential, ±0.03 eV):

radical                                 anion                                    electron affinity (eV)
O=C(O)[CH]NS(=O)(=O)c1cccc(C2CC2)c1     O=C(O)[CH-]NS(=O)(=O)c1cccc(C2CC2)c1     2.188
O=C(O)[CH]NS(=O)(=O)c1cccc(CO)c1        O=C(O)[CH-]NS(=O)(=O)c1cccc(CO)c1        2.272
O=C(O)[CH]NS(=O)(=O)c1cccc(Cl)c1        O=C(O)[CH-]NS(=O)(=O)c1cccc(Cl)c1        2.347
O=C(O)[CH]NS(=O)(=O)c1cccc(C(F)(F)F)c1  O=C(O)[CH-]NS(=O)(=O)c1cccc(C(F)(F)F)c1  2.452
O=C(O)C[N]S(=O)(=O)c1cccc(C2CC2)c1      O=C(O)C[N-]S(=O)(=O)c1cccc(C2CC2)c1      3.939
O=C(O)C[N]S(=O)(=O)c1cccc(CO)c1         O=C(O)C[N-]S(=O)(=O)c1cccc(CO)c1         3.974
O=C(O)C[N]S(=O)(=O)c1cccc(Cl)c1         O=C(O)C[N-]S(=O)(=O)c1cccc(Cl)c1         4.127
O=C(O)C[N]S(=O)(=O)c1cccc(C(F)(F)F)c1   O=C(O)C[N-]S(=O)(=O)c1cccc(C(F)(F)F)c1   4.132
[O]C(=O)CNS(=O)(=O)c1cccc(C2CC2)c1      O=C([O-])CNS(=O)(=O)c1cccc(C2CC2)c1      4.365
[O]C(=O)CNS(=O)(=O)c1cccc(Cl)c1         O=C([O-])CNS(=O)(=O)c1cccc(Cl)c1         4.471
[O]C(=O)CNS(=O)(=O)c1cccc(C(F)(F)F)c1   O=C([O-])CNS(=O)(=O)c1cccc(C(F)(F)F)c1   4.542